Conformers of COC(=O)[C@H]1CCC(=O)[C@H](SC)C1 (calculated, isolated molecules, atoms numbered as in the SMILES, hydrogens last, from a machine-learned potential, ±0.1 kcal/mol):

conformer: shape | ΔE (kcal/mol)
- 1: C1-O2-C3-O4 1°; O2-C3-C5-C6 76°; C8-C10-S11-C12 66° | 0.00
- 2: C1-O2-C3-O4 0°; O2-C3-C5-C6 -69°; C8-C10-S11-C12 66° | 0.96
- 3: C1-O2-C3-O4 0°; O2-C3-C5-C6 -117°; C8-C10-S11-C12 65° | 1.05
- 4: C1-O2-C3-O4 -1°; O2-C3-C5-C6 164°; C8-C10-S11-C12 161° | 2.48